Electron affinities of radicals, computed (isolated molecules, 298.15 K, from a machine-learned potential, ±2 kJ/mol)

{"radical": "[O]CCC(=O)OO[N+](=O)[O-]", "anion": "O=C(CC[O-])OO[N+](=O)[O-]", "electron_affinity_kj_per_mol": 252.1}
{"radical": "O=C(C[S])OO[N+](=O)[O-]", "anion": "O=C(C[S-])OO[N+](=O)[O-]", "electron_affinity_kj_per_mol": 279.0}
{"radical": "O=C([CH][SiH3])OO[N+](=O)[O-]", "anion": "O=C([CH-][SiH3])OO[N+](=O)[O-]", "electron_affinity_kj_per_mol": 296.4}
{"radical": "C#C[CH]C(=O)OP(=O)(O)O", "anion": "C#C[CH-]C(=O)OP(=O)(O)O", "electron_affinity_kj_per_mol": 307.1}
{"radical": "[C]#CCC(=O)OP(=O)(O)O", "anion": "[C-]#CCC(=O)OP(=O)(O)O", "electron_affinity_kj_per_mol": 411.3}
{"radical": "C#CCC(=O)OP([O])(=O)O", "anion": "C#CCC(=O)OP(=O)([O-])O", "electron_affinity_kj_per_mol": 476.0}